# Calculated reaction enthalpies from bond strengths (gas phase, 298.15 K, bond dissociation enthalpies in kcal/mol, ±0.5 kcal/mol)

CCN1CCC(Br)C1 + CCl → C + ClCCN1CCC(Br)C1; broken H-C in CCN1CCC(Br)C1 101.6, C-Cl in CCl 83.6; formed H-C in C 104.7, C-Cl in ClCCN1CCC(Br)C1 84.1; ΔH 185.2 - 188.8 = -3.6 kcal/mol

CCN1CCC(C(=O)O)C1 + ClCl → CCCl + O=C(O)C1CCN(Cl)C1; broken C-N in CCN1CCC(C(=O)O)C1 79.0, Cl-Cl in ClCl 57.8; formed C-Cl in CCCl 84.7, N-Cl in O=C(O)C1CCN(Cl)C1 55.4; ΔH 136.8 - 140.1 = -3.3 kcal/mol

CCN1CCC(CN)C1 + S → CCS + NCC1CCNC1; broken C-N in CCN1CCC(CN)C1 78.1, S-H in S 90.9; formed C-S in CCS 74.3, N-H in NCC1CCNC1 91.6; ΔH 169.0 - 165.9 = 3.1 kcal/mol

CCN1CCC(CO)C1 + N → CCN1CCC(N)C1 + CO; broken C-C in CCN1CCC(CO)C1 87.0, N-H in N 107.2; formed C-N in CCN1CCC(N)C1 84.8, C-H in CO 96.0; ΔH 194.2 - 180.8 = 13.4 kcal/mol

CCN1CCC(Cc2ccccc2)C1 + S → Sc1ccccc1 + CCN1CCC(C)C1; broken C-C in CCN1CCC(Cc2ccccc2)C1 103.6, S-H in S 90.9; formed C-S in Sc1ccccc1 87.6, C-H in CCN1CCC(C)C1 101.5; ΔH 194.5 - 189.1 = 5.4 kcal/mol